# Conformers (computed, gas phase, atoms numbered as in the SMILES, hydrogens last, ±0.1 kcal/mol)

## c1ccc(O[N@]2C[C@@H]2c2ccncc2)cc1

conformer: shape | energy above the lowest (kcal/mol)
- 1: C3-C4-O5-N6 -3°; C4-O5-N6-C7 159°; C7-C8-C9-C10 -11° | 0.00
- 2: C3-C4-O5-N6 -168°; C4-O5-N6-C7 158°; C7-C8-C9-C10 -164° | 0.28
- 3: C3-C4-O5-N6 1°; C4-O5-N6-C7 -98°; C7-C8-C9-C10 -152° | 1.97

## C=C/C=C(/C(=O)Br)c1ccc(C#N)cc1

- 1: C1-C2-C3-C4 -180°; C3-C4-C5-O6 -179°; C3-C4-C8-C9 -90° | 0.00
- 2: C1-C2-C3-C4 -180°; C3-C4-C5-O6 1°; C3-C4-C8-C9 -90° | 0.43
- 3: C1-C2-C3-C4 -32°; C3-C4-C5-O6 -176°; C3-C4-C8-C9 -62° | 3.53
- 4: C1-C2-C3-C4 -29°; C3-C4-C5-O6 -15°; C3-C4-C8-C9 111° | 4.12